Calculated conformers (isolated molecules, atoms numbered as in the SMILES, hydrogens last, machine-learned potential, ±0.1 kcal/mol)

COC(=O)c1ccc(Oc2ccccc2)nc1

conformer: shape | relative energy (kcal/mol)
1: C1-O2-C3-O4 0°; O2-C3-C5-C6 180°; C7-C8-O9-C10 -178°; C8-O9-C10-C11 -96° | 0.00
2: C1-O2-C3-O4 0°; O2-C3-C5-C6 -180°; C7-C8-O9-C10 176°; C8-O9-C10-C11 -70° | 0.01
3: C1-O2-C3-O4 0°; O2-C3-C5-C6 1°; C7-C8-O9-C10 -180°; C8-O9-C10-C11 -92° | 0.31
4: C1-O2-C3-O4 0°; O2-C3-C5-C6 2°; C7-C8-O9-C10 -175°; C8-O9-C10-C11 -116° | 0.32

COC(=O)c1ccc([P@](C)CNC(=O)N[C@H]2CCCS2)cc1

1: C1-O2-C3-O4 0°; O2-C3-C5-C6 -3°; C7-C8-P9-C10 -166°; C8-P9-C11-N12 56°; P9-C11-N12-C13 -112° | 0.00
2: C1-O2-C3-O4 0°; O2-C3-C5-C6 -2°; C7-C8-P9-C10 -3°; C8-P9-C11-N12 52°; P9-C11-N12-C13 95° | 0.46
3: C1-O2-C3-O4 0°; O2-C3-C5-C6 176°; C7-C8-P9-C10 167°; C8-P9-C11-N12 44°; P9-C11-N12-C13 -105° | 0.73
4: C1-O2-C3-O4 0°; O2-C3-C5-C6 -179°; C7-C8-P9-C10 -27°; C8-P9-C11-N12 42°; P9-C11-N12-C13 93° | 1.19
5: C1-O2-C3-O4 0°; O2-C3-C5-C6 180°; C7-C8-P9-C10 44°; C8-P9-C11-N12 174°; P9-C11-N12-C13 -97° | 1.21

COC(=O)c1ccc([P@](C)CNC(=O)N[C@@H]2CCCS2)cc1

1: C1-O2-C3-O4 3°; O2-C3-C5-C6 173°; C7-C8-P9-C10 -7°; C8-P9-C11-N12 36°; P9-C11-N12-C13 -98° | 0.00
2: C1-O2-C3-O4 -4°; O2-C3-C5-C6 -3°; C7-C8-P9-C10 -5°; C8-P9-C11-N12 38°; P9-C11-N12-C13 -97° | 0.16
3: C1-O2-C3-O4 0°; O2-C3-C5-C6 -179°; C7-C8-P9-C10 4°; C8-P9-C11-N12 61°; P9-C11-N12-C13 -120° | 0.52
4: C1-O2-C3-O4 0°; O2-C3-C5-C6 -180°; C7-C8-P9-C10 179°; C8-P9-C11-N12 51°; P9-C11-N12-C13 95° | 2.11
5: C1-O2-C3-O4 0°; O2-C3-C5-C6 180°; C7-C8-P9-C10 178°; C8-P9-C11-N12 179°; P9-C11-N12-C13 -97° | 2.85

COC(=O)c1ccc(S(N)(=O)=O)[nH]1

1: C1-O2-C3-O4 0°; O2-C3-C5-C6 1°; C7-C8-S9-N10 -92°; C8-S9-N10-H19 -124° | 0.00
2: C1-O2-C3-O4 0°; O2-C3-C5-C6 -178°; C7-C8-S9-N10 -82°; C8-S9-N10-H19 -65° | 0.63
3: C1-O2-C3-O4 0°; O2-C3-C5-C6 -178°; C7-C8-S9-N10 -92°; C8-S9-N10-H19 105° | 0.86